## Vibrations (calculated, isolated molecules, harmonic)

### Cc1ccccc1N, C7H9N

Harmonic vibrations (cm^-1): 173, 190, 254, 301, 322, 422, 442, 521, 542, 588, 640, 728, 759, 766, 856, 864, 946, 985, 1005, 1057, 1062, 1090, 1167, 1174, 1232, 1301, 1332, 1349, 1416, 1484, 1495, 1516, 1541, 1637, 1654, 1672, 3018, 3077, 3128, 3167, 3172, 3192, 3209, 3565, 3667
Zero-point energy: 380.9 kJ/mol
Entropy at 298.15 K (vibrations below 60 cm^-1 counted as 60): 345.2 J/(mol K)
Rotational constants (GHz): 3.266, 2.202, 1.328

### Cc1ccccc1S, C7H8S

Harmonic vibrations (cm^-1): 150, 151, 202, 238, 268, 362, 438, 444, 512, 558, 688, 717, 758, 816, 876, 932, 960, 997, 1008, 1061, 1064, 1094, 1158, 1176, 1236, 1306, 1313, 1417, 1468, 1490, 1505, 1516, 1617, 1643, 2711, 3028, 3092, 3130, 3175, 3185, 3196, 3210
Zero-point energy: 334.2 kJ/mol
Entropy at 298.15 K (vibrations below 60 cm^-1 counted as 60): 359.6 J/(mol K)
Rotational constants (GHz): 2.823, 1.548, 1.008

### Cc1ccccc1[N+](=O)[O-], C7H7NO2

Harmonic vibrations (cm^-1): 55, 136, 204, 224, 252, 352, 391, 430, 482, 543, 574, 676, 702, 742, 802, 805, 872, 886, 976, 1008, 1018, 1065, 1070, 1112, 1173, 1178, 1233, 1306, 1334, 1391, 1426, 1469, 1493, 1503, 1522, 1584, 1628, 1664, 3057, 3133, 3140, 3184, 3199, 3212, 3229
Zero-point energy: 343.6 kJ/mol
Entropy at 298.15 K (vibrations below 60 cm^-1 counted as 60): 377.2 J/(mol K)
Rotational constants (GHz): 2.283, 1.259, 0.839

### FC(F)(F)c1ccccc1Cl, C7H4ClF3

Harmonic vibrations (cm^-1): 58, 112, 166, 186, 285, 315, 342, 430, 458, 463, 516, 589, 606, 654, 722, 747, 776, 797, 890, 976, 1008, 1053, 1063, 1129, 1146, 1181, 1195, 1209, 1287, 1321, 1351, 1481, 1518, 1625, 1649, 3197, 3210, 3219, 3229
Zero-point energy: 252.2 kJ/mol
Entropy at 298.15 K (vibrations below 60 cm^-1 counted as 60): 395.4 J/(mol K)
Rotational constants (GHz): 1.311, 0.943, 0.606

### Fc1ccccc1Cl, C6H4ClF

Harmonic vibrations (cm^-1): 158, 229, 267, 379, 450, 503, 547, 556, 694, 717, 767, 840, 868, 958, 996, 1049, 1093, 1148, 1173, 1268, 1297, 1314, 1484, 1526, 1637, 1642, 3197, 3208, 3216, 3222
Zero-point energy: 217.7 kJ/mol
Entropy at 298.15 K (vibrations below 60 cm^-1 counted as 60): 337.0 J/(mol K)
Rotational constants (GHz): 2.937, 1.561, 1.019

### Fc1ccccc1S, C6H5FS

Harmonic vibrations (cm^-1): 135, 164, 235, 268, 370, 446, 496, 543, 554, 686, 716, 764, 829, 866, 938, 953, 992, 1052, 1106, 1148, 1176, 1260, 1294, 1318, 1482, 1521, 1627, 1647, 2733, 3186, 3200, 3210, 3220
Zero-point energy: 240.1 kJ/mol
Entropy at 298.15 K (vibrations below 60 cm^-1 counted as 60): 349.2 J/(mol K)
Rotational constants (GHz): 2.902, 1.561, 1.015